**Tautomers (calculated, isolated molecules, 298.15 K, machine-learned potential, ±1.5 kJ/mol)**

tautomer A         tautomer B         ΔH (A to B) (kJ/mol)  ΔG (A to B) (kJ/mol)
CC(=O)C1C=C1       CC(=O)C1=CC1       9                     5
C=C(O)C1=CC1       CC(=O)C1=CC1       -36                   -40
C=C(O)C1C=C1       CC(=O)C1=CC1       -47                   -51
CC(O)=C1C=C1       CC(=O)C1=CC1       -83                   -86
CC(=O)C1C=C1C(F)F  CC(=O)C1=CC1C(F)F  -8                    -8
CC(O)=C1C=C1C(F)F  CC(=O)C1=CC1C(F)F  -102                  -102
C=C(O)C1C=C1C(F)F  CC(=O)C1=CC1C(F)F  -58                   -61
C=C(O)C1=CC1C(F)F  CC(=O)C1=CC1C(F)F  -33                   -36
C=C(O)C1=CC1P(C)C  CC(=O)C1=CC1P(C)C  -38                   -41
CC(O)=CC1=CC1      CC(=O)CC1=CC1      -7                    -11
C=C(O)C=C1CC1      CC(=O)CC1=CC1      27                    21
C=C(O)CC1=CC1      CC(=O)CC1=CC1      -47                   -50
CC(=O)C=C1CC1      CC(=O)CC1=CC1      72                    69
CC(=O)C=C1CC1CN    CC(=O)CC1=CC1CN    66                    65
C=C(O)CC1=C(CN)C1  CC(=O)CC1=CC1CN    -33                   -37
CC(=O)CC1=C(CN)C1  CC(=O)CC1=CC1CN    6                     8
C=C(O)CC1=CC1CN    CC(=O)CC1=CC1CN    -31                   -38
CC(O)=NC1=CC1      CC(=O)NC1=CC1      -48                   -47
C=C(O)NC1=CC1      CC(=O)NC1=CC1      -92                   -91
C=C(O)OC1=CC1      CC(=O)OC1=CC1      -107                  -108
CC(C)C1=CC1=CO     CC(C)C1=CC1C=O     -83                   -81
COC(O)=C1C=C1      COC(=O)C1C=C1      -169                  -166
COC1=CC1C(=N)O     COC1=CC1C(N)=O     -47                   -49
COC1=CC1=C(N)O     COC1=CC1C(N)=O     -149                  -149
CSC1C=C1N=C(C)O    CSC1C=C1NC(C)=O    -43                   -43
C=C(O)NC1=CC1SC    CSC1C=C1NC(C)=O    -91                   -90
N=C(O)C1=CC1       NC(=O)C1=CC1       -44                   -47